# Reaction energies (computed, gas phase, 298.15 K, machine-learned potential, ±4 kJ/mol)

reaction: type; heat of reaction (kJ/mol); ΔG (kJ/mol)
- C=CCC(=O)N(C)Cc1ccc(N)cc1 + O ⇌ C=CCC(=O)O + CNCc1ccc(N)cc1: hydrolysis of the C(=O)-N bond; 29.9; 18.1
- C=CCC(=O)N(C)Cc1ccc(N)cc1 + ClCl ⇌ C=CCC(=O)N(C)C(Cl)c1ccc(N)cc1 + Cl: chlorination of a saturated carbon; -126.5; -123.5
- C=CCC(=O)N(C)Cc1ccc(N)cc1 + ClCl ⇌ C=CCC(=O)N(CCl)Cc1ccc(N)cc1 + Cl: chlorination of a saturated carbon; -128.8; -126.6
- C=CCC(=O)N(C)Cc1ccc(N)cc1 + Br ⇌ CN(Cc1ccc(N)cc1)C(=O)CCCBr: addition of hydrogen bromide to the C=C bond; -80.4; -33.4
- C=CCC(=O)N(C)Cc1ccc(N)cc1 + Cl ⇌ CC(Cl)CC(=O)N(C)Cc1ccc(N)cc1: addition of hydrogen chloride to the C=C bond; -76.9; -32.0
- C=CCC(=O)N(C)Cc1ccc(N)cc1 + C=CC=C ⇌ CN(Cc1ccc(N)cc1)C(=O)CC1CC=CCC1: Diels-Alder reaction with 1,3-butadiene; -167.9; -105.0
- C=CCC(=O)N(C)Cc1ccc(N)cc1 + ClCl ⇌ C=CCC(=O)N(C)Cc1ccc(N)cc1Cl + Cl: chlorination of the aromatic ring; -123.3; -121.0
- C=CCC(=O)N(C)Cc1ccc(N)cc1 + O[N+](=O)[O-] ⇌ C=CCC(=O)N(C)Cc1ccc(N)cc1[N+](=O)[O-] + O: nitration of the aromatic ring with nitric acid; -116.5; -110.4